## Calculated conformers (gas phase, atoms numbered as in the SMILES, hydrogens last, from a machine-learned potential, ±0.004 eV)

### N#Cc1ccc(/C=C\C(=O)CCl)cc1

conformer	shape	energy above the lowest (eV)
1	C5-C6-C7-C8 148°; C7-C8-C9-O10 -7°; C8-C9-C11-Cl12 -53°	0.000
2	C5-C6-C7-C8 -149°; C7-C8-C9-O10 14°; C8-C9-C11-Cl12 55°	0.001
3	C5-C6-C7-C8 -50°; C7-C8-C9-O10 140°; C8-C9-C11-Cl12 -42°	0.022
4	C5-C6-C7-C8 32°; C7-C8-C9-O10 -128°; C8-C9-C11-Cl12 -158°	0.024

### FC(F)(F)OC=C=CS

conformer	shape	energy above the lowest (eV)
1	F1-C2-O5-C6 -59°; C2-O5-C6-C7 -2°; C7-C8-S9-H12 -1°	0.000
2	F1-C2-O5-C6 -61°; C2-O5-C6-C7 -165°; C7-C8-S9-H12 0°	0.015

### C=C(C)[C@H]1CCC=C1c1ccc(C)cc1

conformer	shape	energy above the lowest (eV)
1	C1-C2-C4-C5 106°; C7-C8-C9-C10 29°	0.000
2	C1-C2-C4-C5 -98°; C7-C8-C9-C10 169°	0.007
3	C1-C2-C4-C5 112°; C7-C8-C9-C10 180°	0.012
4	C1-C2-C4-C5 -98°; C7-C8-C9-C10 -150°	0.057
5	C1-C2-C4-C5 -100°; C7-C8-C9-C10 -150°	0.057

### C#C[C@H]1CCC[C@H](F)O1

conformer	shape	energy above the lowest (eV)
1	C2 on C3 axial; F8 on C7 equatorial	0.000
2	differs in other angles	0.087
3	differs in other angles	0.228